Isomers (computed, isolated molecules, 298.15 K):

C15H26S (±1.1 kJ/mol)

{"isomer": "C1CCS[C@H]2CCC[C@H]3CCCC[C@@]32CC1", "relative_enthalpy_kj_per_mol": 0}
{"isomer": "C1CCS[C@H]2CCC[C@@H]3CCCC[C@@]32CC1", "relative_enthalpy_kj_per_mol": 4}
{"isomer": "C1CCS[C@H]2CCC[C@H]3CCCC[C@]32CC1", "relative_enthalpy_kj_per_mol": 20}
{"isomer": "C1CCS[C@H]2CCC[C@@H]3CCCC[C@]32CC1", "relative_enthalpy_kj_per_mol": 30}

C13H14N4O4 (±1.3 kJ/mol)

{"isomer": "CCOc1c([N+](=O)[O-])ccc(OC)c1/N=N/c1cc[nH]c1", "relative_enthalpy_kj_per_mol": 0}
{"isomer": "CCOc1c([N+](=O)[O-])ccc(OC)c1/N=N\\c1cc[nH]c1", "relative_enthalpy_kj_per_mol": 31}

C12H15Cl (±2 kJ/mol)

{"isomer": "Cl[C@@H]1CC[C@@H](c2ccccc2)CC1", "relative_enthalpy_kj_per_mol": 0}
{"isomer": "Cl[C@H]1CCC[C@@H](c2ccccc2)C1", "relative_enthalpy_kj_per_mol": 0}
{"isomer": "Cl[C@H]1CCCC[C@@H]1c1ccccc1", "relative_enthalpy_kj_per_mol": 2}
{"isomer": "Clc1ccc(C2CCCCC2)cc1", "relative_enthalpy_kj_per_mol": 11}
{"isomer": "Cc1ccc([C@H]2CC[C@@H](Cl)C2)cc1", "relative_enthalpy_kj_per_mol": 16}
{"isomer": "Cl[C@H]1CCC[C@H]1Cc1ccccc1", "relative_enthalpy_kj_per_mol": 20}
{"isomer": "Cl[C@H]1CC[C@H](Cc2ccccc2)C1", "relative_enthalpy_kj_per_mol": 24}
{"isomer": "C/C(=C\\c1ccc(Cl)cc1)C(C)C", "relative_enthalpy_kj_per_mol": 73}
{"isomer": "CC(C)/C=C/Cc1ccc(Cl)cc1", "relative_enthalpy_kj_per_mol": 83}
{"isomer": "Cc1ccc([C@H]2CC[C@@H]2CCl)cc1", "relative_enthalpy_kj_per_mol": 94}
{"isomer": "ClC[C@H]1CC[C@@H]1Cc1ccccc1", "relative_enthalpy_kj_per_mol": 98}
{"isomer": "CC(C)[C@H]1C[C@@H]1c1ccc(Cl)cc1", "relative_enthalpy_kj_per_mol": 106}